Enthalpies of isomers (calculated, isolated molecules, 298.15 K)

C16H31N3OS (±0.3 kcal/mol)

isomer: enthalpy above the lowest of these (kcal/mol)
CC(C)(C)[C@]12OCCC[C@H]1N[C@@H](N[C@H]1CCSC1)[C@H]2CN: 0.0
CC(C)(C)[C@]12OCCC[C@H]1N[C@H](N[C@H]1CCSC1)[C@H]2CN: 0.4
CC(C)(C)[C@]12OCCC[C@H]1N[C@@H](N[C@H]1CCSC1)[C@@H]2CN: 2.4
CC(C)(C)[C@]12OCCC[C@H]1N[C@H](N[C@@H]1CCSC1)[C@@H]2CN: 3.7

C13H18N2 (±0.7 kcal/mol)

c1ccc2c(c1)C[C@H]1NCCC[C@@H]1CN2: 0.0
C=C[C@H]1Cc2ccc(C(C)(C)C)nc2N1: 5.7
C#Cc1cc(C(C)(C)C)c(C)cc1NN: 57.0

C7H7NS (±0.19 kcal/mol)

N#C/C=C/C=C/C=C/S: 0.0
N#C/C=C/C=C/C=C\S: 0.3
N#C/C=C/C=C\C=C\S: 1.6
N#C/C=C/C=C\C=C/S: 1.9

C12H13NO3S2 (±0.3 kcal/mol)

O=C(O)[C@H]1CS[C@]2(Oc3cccnc3)SCC[C@H]12: 0.0
O=C(O)[C@H]1CS[C@@]2(Oc3cccnc3)SCC[C@@H]12: 0.7
O=C(O)[C@H]1CS[C@@]2(Oc3cccnc3)SCC[C@H]12: 4.4
O=C(O)[C@H]1CS[C@]2(Oc3cccnc3)SCC[C@@H]12: 5.6

C7H9NO (±0.19 kcal/mol)

CC#C[C@H]1N[C@@H]1[C@@H]1CO1: 0.0
CC#C[C@H]1N[C@@H]1[C@H]1CO1: 0.2
CC#C[C@H]1N[C@H]1[C@H]1CO1: 0.4
CC#C[C@H]1N[C@H]1[C@@H]1CO1: 0.8

C10H14N2O3 (±0.2 kcal/mol)

CCC(=O)[C@H]1CCO[C@@]1(C#N)NC(C)=O: 0.0
CCC(=O)[C@H]1CCO[C@]1(C#N)NC(C)=O: 0.1

C9H10N2O2 (±0.2 kcal/mol)

CC(=O)c1ccnc(/C=N/O)c1C: 0.0
CC(=O)c1ccnc(/C=N\O)c1C: 0.3

C7H11FO2 (±0.2 kcal/mol)

O=C(O)[C@H]1CCC[C@H](F)C1: 0.0
O=C(O)[C@H]1CCC[C@@H](F)C1: 0.7